**Reaction energies (calculated, isolated molecules, 298.15 K, from a machine-learned potential, ±1.8 kJ/mol)**

| reaction | type | heat of reaction (kJ/mol) | Gibbs energy of reaction (kJ/mol) |
| --- | --- | --- | --- |
| C=CCC(O)O = C#CCC(O)O + [H][H] | reverse of the hydrogenation of the C#C bond to C=C | 171.3 | 133.8 |